**Enthalpies of isomers (computed, isolated molecules, 298.15 K)**

**C11H9FN2 (±0.6 kcal/mol)**

{"isomer": "Fc1ncc(Cc2ccccc2)cn1", "relative_enthalpy_kcal_per_mol": 0.0}
{"isomer": "Fc1cnc(Cc2ccccc2)cn1", "relative_enthalpy_kcal_per_mol": 5.5}
{"isomer": "FCc1ncccc1-c1ccncc1", "relative_enthalpy_kcal_per_mol": 9.0}

**CH2ClNO3 (±0.3 kcal/mol)**

{"isomer": "O=C(O)N(O)Cl", "relative_enthalpy_kcal_per_mol": 0.0}
{"isomer": "O=[N+]([O-])[C@@H](O)Cl", "relative_enthalpy_kcal_per_mol": 15.9}
{"isomer": "O=[N+]([O-])OCCl", "relative_enthalpy_kcal_per_mol": 44.0}

**C8H12O2 (±0.2 kcal/mol)**

{"isomer": "C=C(/C=C/COC)[C@@H]1CO1", "relative_enthalpy_kcal_per_mol": 0.0}
{"isomer": "C=C(/C=C\\COC)[C@@H]1CO1", "relative_enthalpy_kcal_per_mol": 2.7}